Computed isomers (isolated molecules, 298.15 K, ±0.3 kcal/mol):

C12H18F2N2OS

| isomer | enthalpy above the lowest of these (kcal/mol) |
| --- | --- |
| C#C[C@H]1CN[C@](SC)([C@@H](C)C/C=N\O)[C@H]1C(F)F | 1.2 |
| C#C[C@H]1CN[C@](SC)([C@@H](C)C/C=N\O)[C@@H]1C(F)F | 0.0 |
| C#C[C@H]1CN[C@](SC)([C@H](C)C/C=N/O)[C@H]1C(F)F | 2.4 |
| C#C[C@H]1CN[C@](SC)([C@H](C)C/C=N/O)[C@@H]1C(F)F | 1.0 |

C5H6BrNS

| isomer | enthalpy above the lowest of these (kcal/mol) |
| --- | --- |
| NCc1cscc1Br | 5.9 |
| CCc1csc(Br)n1 | 1.2 |
| CSc1ccc(Br)[nH]1 | 9.8 |
| CCc1nc(Br)cs1 | 0.0 |
| NCc1ccc(Br)s1 | 9.2 |